Computed geometry and vibrations (gas phase, Å, at the energy minimum)

C=CCC#N, C4H5N

Harmonic vibrations (cm^-1): 147, 164, 356, 401, 563, 622, 879, 953, 963, 967, 1015, 1094, 1243, 1328, 1362, 1455, 1475, 1698, 2304, 3054, 3090, 3155, 3177, 3251
Zero-point energy: 207.6 kJ/mol
Entropy at 298.15 K (vibrations below 60 cm^-1 counted as 60): 305.0 J/(mol K)
Rotational constants (GHz): 11.340, 3.777, 2.883

10
C=CCC#N
C 0.465 -0.667 -0.320
H -1.498 -0.311 -1.100
C 1.025 -0.640 0.885
H 1.802 -1.342 1.145
C -0.622 0.262 -0.792
H 0.784 -1.396 -1.053
C -1.038 1.224 0.226
H 0.723 0.079 1.634
N -1.351 1.976 1.046
H -0.289 0.816 -1.671

CSCO/C=C\[C@@H]1CO1, C6H10O2S

Harmonic vibrations (cm^-1): 18, 50, 63, 116, 138, 156, 217, 285, 331, 359, 445, 566, 686, 714, 758, 764, 833, 846, 905, 930, 960, 977, 983, 1042, 1099, 1114, 1157, 1167, 1194, 1246, 1280, 1303, 1345, 1364, 1371, 1463, 1475, 1488, 1492, 1529, 1725, 3042, 3050, 3106, 3130, 3142, 3155, 3166, 3174, 3200, 3209
Zero-point energy: 402.7 kJ/mol
Entropy at 298.15 K (vibrations below 60 cm^-1 counted as 60): 429.6 J/(mol K)
Rotational constants (GHz): 3.066, 0.596, 0.548

19
CSCO/C=C\[C@@H]1CO1
C -1.217 -0.391 1.544
C 1.498 -0.625 -1.708
C -2.161 -0.808 2.584
C -1.571 -0.478 0.121
O 0.649 -0.801 -0.591
H -1.784 -1.149 3.540
H -0.161 -0.420 1.777
C -0.679 -0.640 -0.856
H -0.962 -0.679 -1.901
S 1.523 1.050 -2.359
H 2.489 -0.912 -1.365
H 3.123 1.538 -0.623
C 2.131 1.895 -0.889
H -2.615 -0.393 -0.146
H 1.195 -1.269 -2.536
H 2.183 2.953 -1.131
O -1.958 0.577 2.311
H 1.444 1.749 -0.060
H -3.128 -1.195 2.287

NC(=O)c1cccc(/C=C/Oc2ccccc2)c1, C15H13NO2

Harmonic vibrations (cm^-1): 15, 31, 39, 52, 94, 104, 151, 204, 217, 243, 275, 310, 359, 371, 409, 420, 427, 477, 488, 512, 537, 573, 597, 621, 625, 642, 702, 704, 743, 758, 770, 817, 834, 838, 865, 911, 926, 941, 951, 962, 981, 995, 1000, 1016, 1018, 1044, 1095, 1099, 1117, 1131, 1154, 1172, 1189, 1191, 1233, 1274, 1297, 1321, 1335, 1347, 1350, 1356, 1383, 1475, 1492, 1518, 1530, 1622, 1631, 1641, 1648, 1654, 1713, 1757, 3171, 3176, 3179, 3186, 3188, 3194, 3203, 3205, 3205, 3210, 3215, 3601, 3734
Zero-point energy: 644.5 kJ/mol
Entropy at 298.15 K (vibrations below 60 cm^-1 counted as 60): 528.1 J/(mol K)
Rotational constants (GHz): 0.880, 0.161, 0.144

31
NC(=O)c1cccc(/C=C/Oc2ccccc2)c1
C -1.242 -2.229 -2.212
H -1.102 -1.001 2.222
C 0.730 2.343 2.079
H -1.552 -4.323 -2.643
C 2.695 4.301 2.171
H 3.458 5.064 2.204
O -0.275 1.406 2.105
C 0.496 3.519 2.783
H -1.488 -4.997 -0.275
C -0.344 0.540 1.054
C -1.092 -1.277 -1.210
H -1.170 -3.308 1.490
C -1.043 -1.650 0.135
C -1.383 -3.578 -1.879
C -1.363 -3.958 -0.543
H 1.300 5.408 3.374
C 1.940 2.128 1.429
N -1.067 -2.669 -4.596
C 2.917 3.120 1.475
H 2.128 1.197 0.915
H -1.038 -0.240 -1.510
H 3.858 2.958 0.971
C -1.191 -3.005 0.452
H -0.966 -2.312 -5.529
C -1.277 -1.733 -3.624
C -0.844 -0.686 1.219
H -0.454 3.651 3.281
H -0.010 0.934 0.102
C 1.482 4.493 2.828
H -0.600 -3.528 -4.375
O -1.502 -0.568 -3.892